Computed bonds broken and formed (gas phase, 298.15 K, bond dissociation enthalpies in kcal/mol, ±0.5 kcal/mol):

Nc1ccc([N+](=O)[O-])o1 + [H][H] -> N + O=[N+]([O-])c1ccco1: ΔH -9.4 kcal/mol
  broken: N-C in Nc1ccc([N+](=O)[O-])o1 114.5, H-H in [H][H] 104.1
  formed: N-H in N 107.2, C-H in O=[N+]([O-])c1ccco1 120.8

O=C(CCO)OO + C -> COC(=O)CCO + O: ΔH -56.4 kcal/mol
  broken: O-O in O=C(CCO)OO 46.9, C-H in C 104.7
  formed: O-C in COC(=O)CCO 89.4, O-H in O 118.6